Bonds broken and formed (computed, gas phase, 298.15 K, bond dissociation enthalpies in kcal/mol, machine-learned potential, ±0.6 kcal/mol)

N#Cc1csc(Cc2ccccc2)n1 + hydrogen chloride (Cl) -> N#Cc1csc(CCl)n1 + benzene (c1ccccc1)
Broken: C-C in N#Cc1csc(Cc2ccccc2)n1 91.0, Cl-H in hydrogen chloride (Cl) 103.0
Formed: C-Cl in N#Cc1csc(CCl)n1 69.5, C-H in benzene (c1ccccc1) 112.6
ΔH = 194.0 - 182.1 = 11.9 kcal/mol

COc1ccc(C(O)C(=O)CCC(=O)O)cc1 + hydrogen chloride (Cl) -> O=C(O)CCC(=O)Cl + COc1ccc(CO)cc1
Broken: C-C in COc1ccc(C(O)C(=O)CCC(=O)O)cc1 71.9, Cl-H in hydrogen chloride (Cl) 103.0
Formed: C-Cl in O=C(O)CCC(=O)Cl 84.9, C-H in COc1ccc(CO)cc1 83.8
ΔH = 174.9 - 168.7 = 6.2 kcal/mol